**Effects of one substituent, calculated (gas phase, 298.15 K, from a machine-learned potential, ±3 kJ/mol)**

**Bond dissociation enthalpy**

substituent: molecule; product; bond dissociation enthalpy (kJ/mol)
methoxycarbonyl: C#CCC(OC)(OC)C(=O)OC; C#CCC([O])(OC)C(=O)OC + [CH3]; 346.9
H: C#CCC(OC)OC; C#CCC([O])OC + [CH3]; 349.9
methyl: C#CCC(C)(OC)OC; C#CCC(C)([O])OC + [CH3]; 353.2
vinyl: C#CCC(C=C)(OC)OC; C#CCC([O])(C=C)OC + [CH3]; 353.8
propargyl: C#CCC(CC#C)(OC)OC; C#CCC([O])(CC#C)OC + [CH3]; 357.2
difluoromethyl: C#CCC(OC)(OC)C(F)F; C#CCC([O])(OC)C(F)F + [CH3]; 357.2
4-cyanophenyl: C#CCC(OC)(OC)c1ccc(C#N)cc1; C#CCC([O])(OC)c1ccc(C#N)cc1 + [CH3]; 357.9

**Hydrogenation of the C=O bond with [H][H]**

carboxy: O=C(O)CC(=O)Cc1ccc(C(F)(F)F)cc1; O=C(O)CC(O)Cc1ccc(C(F)(F)F)cc1; -77.9
cyano: N#CCC(=O)Cc1ccc(C(F)(F)F)cc1; N#CCC(O)Cc1ccc(C(F)(F)F)cc1; -74.1
methoxymethyl: COCCC(=O)Cc1ccc(C(F)(F)F)cc1; COCCC(O)Cc1ccc(C(F)(F)F)cc1; -71.2
cyanomethyl: N#CCCC(=O)Cc1ccc(C(F)(F)F)cc1; N#CCCC(O)Cc1ccc(C(F)(F)F)cc1; -67.3
hydroxy: O=C(CO)Cc1ccc(C(F)(F)F)cc1; OCC(O)Cc1ccc(C(F)(F)F)cc1; -65.6
H: CC(=O)Cc1ccc(C(F)(F)F)cc1; CC(O)Cc1ccc(C(F)(F)F)cc1; -65.0
2-hydroxyethyl: O=C(CCCO)Cc1ccc(C(F)(F)F)cc1; OCCCC(O)Cc1ccc(C(F)(F)F)cc1; -56.1
isopropyl: CC(C)CC(=O)Cc1ccc(C(F)(F)F)cc1; CC(C)CC(O)Cc1ccc(C(F)(F)F)cc1; -56.0

**Loss of carbon dioxide**

substituent: molecule; product; reaction enthalpy (kJ/mol)
dimethylamino: CC(=O)CCC(C(=O)O)N(C)C; CC(=O)CCCN(C)C + O=C=O; -33.2
4-cyanophenyl: CC(=O)CCC(C(=O)O)c1ccc(C#N)cc1; CC(=O)CCCc1ccc(C#N)cc1 + O=C=O; -28.0
phenyl: CC(=O)CCC(C(=O)O)c1ccccc1; CC(=O)CCCc1ccccc1 + O=C=O; -25.4
H: CC(=O)CCCC(=O)O; CCCC(C)=O + O=C=O; -23.2
isopropyl: CC(=O)CCC(C(=O)O)C(C)C; CC(=O)CCCC(C)C + O=C=O; -22.3
methyl: CC(=O)CCC(C)C(=O)O; CCCCC(C)=O + O=C=O; -20.0
aminomethyl: CC(=O)CCC(CN)C(=O)O; CC(=O)CCCCN + O=C=O; -11.0